# Isomers (computed, gas phase, 298.15 K)

## C18H22N2 (±0.3 kcal/mol)

isomer	enthalpy above the lowest of these (kcal/mol)
c1ccn(CNc2ccc3c(c2)[C@@H]2CCCC[C@@H]2C3)c1	0.0
c1ccn(CNc2ccc3c(c2)[C@@H]2CCCC[C@H]2C3)c1	0.3

## C11H18 (±0.2 kcal/mol)

isomer	enthalpy above the lowest of these (kcal/mol)
C=C[C@@H]1CCC[C@@H]2CCC[C@H]21	0.0
C=C[C@@H]1CCC[C@H]2CCC[C@H]21	0.8
C=C[C@@H]1CCC[C@@H]2CCC[C@@H]21	1.3
C=C[C@@H]1CCC[C@H]2CCC[C@@H]21	2.1

## C8H10S2 (±0.2 kcal/mol)

isomer	enthalpy above the lowest of these (kcal/mol)
CSC/C=C/c1cccs1	0.0
CSC/C=C\c1cccs1	1.8

## C14H13N3 (±0.7 kcal/mol)

isomer	enthalpy above the lowest of these (kcal/mol)
Nc1nc2ccc(Cc3ccccc3)cc2[nH]1	0.0
CC(C)c1nccc(-c2ccc(C#N)cc2)n1	14.8
CNc1cccc2ncc3c(c12)C[C@@H](C#N)C3	19.2
N#Cc1ccc([C@@H](N)Cc2ccncc2)cc1	22.6
N#Cc1ccc(C[C@@H](N)c2ccncc2)cc1	22.7
N#C[C@@](N)(Cc1ccncc1)c1ccccc1	24.7